Calculated positions (Å), relaxed molecules. Atoms in no particular order

26
C11H8F4O3
C -0.586 -1.391 -2.840
C 0.183 -1.929 1.421
H -2.188 0.968 -0.234
H -2.909 1.069 -2.614
O 0.393 1.649 1.356
O -0.203 -3.025 1.158
C -2.150 0.374 -2.289
H -1.125 -0.283 1.518
F 2.321 2.450 2.126
C -0.188 -1.447 -1.510
F -1.950 -0.425 -4.485
H 2.489 -0.160 2.605
O 1.176 -1.704 2.322
F 0.736 3.772 1.493
C -1.560 -0.479 -3.202
C -0.761 -0.600 -0.561
C 1.423 -0.299 2.463
C 1.319 2.616 1.251
H 1.604 0.290 0.371
H 0.555 -2.173 -1.213
F 1.874 2.663 0.039
C -0.303 -0.596 0.867
H -0.159 -2.045 -3.585
C 0.873 0.314 1.179
C -1.740 0.306 -0.963
H 0.879 0.086 3.326

Bonds of each atom but hydrogen, with their lengths:
C1: C10 1.389, C15 1.383, H23 1.079
C2: O6 1.191, O13 1.360, C22 1.523
O5: C18 1.343, C24 1.430
O6: C2 1.191
C7: H4 1.079, C15 1.382, C25 1.390
F9: C18 1.341
C10: C1 1.389, C16 1.395, H20 1.080
F11: C15 1.342
O13: C2 1.360, C17 1.433
F14: C18 1.317
C15: C1 1.383, C7 1.382, F11 1.342
C16: C10 1.395, C22 1.500, C25 1.393
C17: H12 1.084, O13 1.433, C24 1.525, H26 1.090
C18: O5 1.343, F9 1.341, F14 1.317, F21 1.334
F21: C18 1.334
C22: C2 1.523, H8 1.094, C16 1.500, C24 1.519
C24: O5 1.430, C17 1.525, H19 1.090, C22 1.519
C25: H3 1.082, C7 1.390, C16 1.393

Double bond: C2=O6
Aromatic bonds: C1:C10, C1:C15, C7:C15, C7:C25, C10:C16, C16:C25

SMILES: O=C1OC[C@H](OC(F)(F)F)[C@H]1c1ccc(F)cc1

Atoms in the order of the SMILES: O6, C2, O13, C17, C24, O5, C18, F14, F9, F21, C22, C16, C25, C7, C15, F11, C1, C10


26
C10H16
C 0.016 2.196 0.955
H -0.182 2.048 2.016
H 0.545 0.988 -0.759
H -1.231 -2.371 -2.799
C 0.034 0.846 0.193
H 0.622 0.095 2.944
H -0.996 -1.990 -1.002
C 0.694 -1.743 -2.235
C 0.109 -0.614 2.293
H -1.070 3.080 -0.726
H 2.595 -1.885 -1.312
H 0.879 2.850 0.841
C 1.219 -1.343 0.213
C 0.505 -0.410 0.858
H -2.058 3.087 0.746
C -0.580 -2.050 -1.998
C -1.283 2.551 0.202
H -0.962 -0.464 2.440
H 1.069 -1.816 -3.251
H -2.075 0.588 0.746
H 2.000 -0.261 -1.470
H -1.880 0.722 -1.014
C -1.488 1.043 -0.052
C 1.693 -1.277 -1.210
H 1.464 -2.253 0.752
H 0.361 -1.620 2.624

Bonds of each atom but hydrogen, with their lengths:
C1: H2 1.089, C5 1.550, H12 1.089, C17 1.543
C5: C1 1.550, H3 1.090, C14 1.497, C23 1.554
C8: C16 1.332, H19 1.085, C24 1.505
C9: H6 1.091, C14 1.503, H18 1.091, H26 1.089
C13: C14 1.340, C24 1.501, H25 1.086
C14: C5 1.497, C9 1.503, C13 1.340
C16: H4 1.081, H7 1.081, C8 1.332
C17: C1 1.543, H10 1.089, H15 1.088, C23 1.543
C23: C5 1.554, C17 1.543, H20 1.090, H22 1.087
C24: C8 1.505, H11 1.093, C13 1.501, H21 1.093

Double bonds: C8=C16, C13=C14

SMILES: C=CC/C=C(/C)C1CCC1

Atoms in the order of the SMILES: C16, C8, C24, C13, C14, C9, C5, C1, C17, C23


28
C12H16
H 3.847 0.509 -0.078
H -0.278 2.078 1.615
C 0.310 -0.799 -0.863
C 0.476 0.535 -0.509
H -3.123 2.392 0.552
C -2.249 2.742 1.107
H -1.912 0.583 2.751
H -2.456 -0.014 1.183
C 2.669 -1.192 -0.645
H 3.518 -1.861 -0.703
H -0.685 -1.153 -1.098
H 1.911 2.036 0.048
H -0.453 2.424 -0.841
H -2.564 2.935 2.133
H 0.086 -4.814 -1.671
C -1.143 1.696 1.062
H -0.811 -0.347 1.730
C 2.853 0.140 -0.293
C 1.394 -1.682 -0.928
H -1.927 3.685 0.666
H -0.873 -3.298 -1.249
H 2.168 -3.638 -1.437
C -0.701 1.461 -0.389
C -1.602 0.403 1.721
C 0.088 -3.767 -1.408
C 1.239 -3.099 -1.282
H -1.548 1.054 -0.949
C 1.764 0.998 -0.223

Bonds of each atom but hydrogen, with their lengths:
C3: C4 1.390, H11 1.082, C19 1.400
C4: C3 1.390, C23 1.502, C28 1.398
C6: H5 1.093, H14 1.090, C16 1.523, H20 1.090
C9: H10 1.082, C18 1.390, C19 1.395
C16: H2 1.095, C6 1.523, C23 1.535, C24 1.522
C18: H1 1.082, C9 1.390, C28 1.388
C19: C3 1.400, C9 1.395, C26 1.469
C23: C4 1.502, H13 1.092, C16 1.535, H27 1.094
C24: H7 1.091, H8 1.092, C16 1.522, H17 1.090
C25: H15 1.080, H21 1.081, C26 1.337
C26: C19 1.469, H22 1.085, C25 1.337
C28: C4 1.398, H12 1.083, C18 1.388

Double bond: C25=C26
Aromatic bonds: C3:C4, C3:C19, C4:C28, C9:C18, C9:C19, C18:C28

SMILES: C=Cc1cccc(CC(C)C)c1

Atoms in the order of the SMILES: C25, C26, C19, C9, C18, C28, C4, C23, C16, C6, C24, C3


24
C8H13NOSi
H -0.429 1.844 2.315
H -0.146 2.839 -1.888
H 2.138 3.297 0.306
H 2.530 1.965 1.391
C 2.181 2.210 0.387
H -1.025 1.304 -1.871
H 2.925 1.850 -0.325
C -0.740 2.072 1.295
C 0.557 -2.591 -0.471
H -1.715 1.613 1.129
H -0.509 -4.425 -0.430
C -0.056 1.770 -1.693
C 0.664 -0.409 0.287
H 0.971 -0.832 1.255
H 0.649 1.350 -2.410
H -0.860 3.154 1.218
H -1.033 -3.298 -1.690
C -2.667 -2.470 0.942
Si 0.507 1.459 0.049
C -1.802 -2.887 0.214
H -3.438 -2.113 1.578
N 0.401 -1.211 -0.677
C -0.731 -3.382 -0.644
O 1.624 -3.115 -0.268

Bonds of each atom but hydrogen, with their lengths:
C5: H3 1.091, H4 1.091, H7 1.091, Si19 1.866
C8: H1 1.090, H10 1.090, H16 1.091, Si19 1.866
C9: N22 1.404, C23 1.521, O24 1.206
C12: H2 1.090, H6 1.090, H15 1.090, Si19 1.857
C13: H14 1.100, Si19 1.890, N22 1.281
C18: C20 1.205, H21 1.061
Si19: C5 1.866, C8 1.866, C12 1.857, C13 1.890
C20: C18 1.205, C23 1.459
N22: C9 1.404, C13 1.281
C23: C9 1.521, H11 1.088, H17 1.092, C20 1.459
O24: C9 1.206

Double bonds: C9=O24, C13=N22
Triple bond: C18#C20

SMILES: C#CCC(=O)/N=C/[Si](C)(C)C

Atoms in the order of the SMILES: C18, C20, C23, C9, O24, N22, C13, Si19, C8, C12, C5


22
C7H8F3NO3
O 1.175 -0.305 0.151
H 2.277 1.238 0.796
C 0.546 2.785 -1.386
N -0.479 1.333 1.768
C 0.600 2.033 -0.286
H 0.786 -0.501 -1.899
H -0.218 3.543 -1.483
F -0.425 -4.378 0.229
H 1.264 2.660 -2.185
C -0.373 -1.814 -0.752
H -1.229 1.425 2.432
H -0.869 -2.295 -1.579
C -1.269 -3.430 0.634
O -1.153 3.250 0.772
C 1.684 1.014 -0.088
F -2.381 -3.563 -0.094
F -1.567 -3.638 1.899
C 0.530 -0.853 -0.909
O -0.739 -2.198 0.530
C -0.433 2.269 0.785
H -0.068 0.425 1.625
H 2.343 0.998 -0.960

Bonds of each atom but hydrogen, with their lengths:
O1: C15 1.434, C18 1.356
C3: C5 1.334, H7 1.081, H9 1.081
N4: H11 1.006, C20 1.358, H21 1.007
C5: C3 1.334, C15 1.501, C20 1.507
F8: C13 1.332
C10: H12 1.078, C18 1.328, O19 1.387
C13: F8 1.332, F16 1.336, F17 1.316, O19 1.345
O14: C20 1.217
C15: O1 1.434, H2 1.088, C5 1.501, H22 1.093
F16: C13 1.336
F17: C13 1.316
C18: O1 1.356, H6 1.081, C10 1.328
O19: C10 1.387, C13 1.345
C20: N4 1.358, C5 1.507, O14 1.217

Double bonds: C3=C5, C10=C18, O14=C20

SMILES: C=C(CO/C=C\OC(F)(F)F)C(N)=O

Atoms in the order of the SMILES: C3, C5, C15, O1, C18, C10, O19, C13, F8, F16, F17, C20, N4, O14


25
C9H13NO2
C 2.287 -0.830 0.463
C -1.321 1.200 -1.340
N -1.296 0.887 0.013
H -0.457 1.084 0.532
C 1.800 1.250 -0.701
H -0.474 2.012 -3.040
C -0.287 1.733 -2.011
C -2.348 0.286 0.655
O 2.151 -2.118 0.831
H 0.117 -2.342 0.499
H 3.133 -0.375 0.960
C 1.066 -2.818 0.245
C -2.118 -0.006 2.116
C 1.024 2.062 -1.449
H 1.171 -2.853 -0.840
H 0.676 -0.603 -0.890
H -2.000 -1.082 2.238
H 2.736 1.648 -0.324
O -3.380 -0.009 0.084
H 1.411 3.047 -1.683
H -1.238 0.493 2.516
H 1.099 -3.822 0.652
C 1.516 -0.139 -0.394
H -2.999 0.297 2.675
H -2.272 1.000 -1.807

Bonds of each atom but hydrogen, with their lengths:
C1: O9 1.346, H11 1.082, C23 1.344
C2: N3 1.389, C7 1.343, H25 1.078
N3: C2 1.389, H4 1.006, C8 1.371
C5: C14 1.349, H18 1.085, C23 1.451
C7: C2 1.343, H6 1.082, C14 1.464
C8: N3 1.371, C13 1.508, O19 1.216
O9: C1 1.346, C12 1.418
C12: O9 1.418, H10 1.092, H15 1.091, H22 1.084
C13: C8 1.508, H17 1.089, H21 1.088, H24 1.086
C14: C5 1.349, C7 1.464, H20 1.084
O19: C8 1.216
C23: C1 1.344, C5 1.451, H16 1.080

Double bonds: C1=C23, C2=C7, C5=C14, C8=O19

SMILES: CO/C=C/C=C\C=C/NC(C)=O

Atoms in the order of the SMILES: C12, O9, C1, C23, C5, C14, C7, C2, N3, C8, C13, O19


26
C9H13NO2Si
O -3.354 1.491 -0.006
C 1.257 -1.983 -0.783
H -0.304 0.020 2.358
H 3.105 -0.594 1.449
C -2.344 -1.802 -1.369
H 1.883 -1.721 -1.638
C 2.587 0.174 0.871
H -1.524 1.144 -2.163
H 2.469 1.058 1.494
C -1.362 0.665 -1.192
H -2.751 -2.780 -1.439
C 0.111 0.881 -0.768
H 0.291 -1.635 2.364
N -1.268 2.377 0.387
H 0.765 1.049 -1.625
O 0.974 2.858 0.388
C 0.060 2.151 0.043
C -2.170 1.519 -0.204
H -1.140 -1.224 1.419
C -1.878 -0.695 -1.282
H 0.336 -2.426 -1.157
C -0.160 -0.866 1.736
H -1.549 3.121 1.004
Si 0.948 -0.490 0.286
H 3.224 0.446 0.030
H 1.792 -2.738 -0.205

Bonds of each atom but hydrogen, with their lengths:
O1: C18 1.201
C2: H6 1.092, H21 1.088, Si24 1.862, H26 1.091
C5: H11 1.062, C20 1.204
C7: H4 1.092, H9 1.088, Si24 1.863, H25 1.090
C10: H8 1.095, C12 1.548, C18 1.536, C20 1.457
C12: C10 1.548, H15 1.091, C17 1.508, Si24 1.921
N14: C17 1.390, C18 1.378, H23 1.007
O16: C17 1.206
C17: C12 1.508, N14 1.390, O16 1.206
C18: O1 1.201, C10 1.536, N14 1.378
C20: C5 1.204, C10 1.457
C22: H3 1.092, H13 1.090, H19 1.090, Si24 1.863
Si24: C2 1.862, C7 1.863, C12 1.921, C22 1.863

Double bonds: O1=C18, O16=C17
Triple bond: C5#C20

SMILES: C#C[C@H]1C(=O)NC(=O)[C@H]1[Si](C)(C)C

Atoms in the order of the SMILES: C5, C20, C10, C18, O1, N14, C17, O16, C12, Si24, C7, C2, C22